**Computed conformers (gas phase, atoms numbered as in the SMILES, hydrogens last, ±0.1 kcal/mol)**

N#Cc1ccc(/C=C\OCBr)cc1:

| conformer | shape | ΔE (kcal/mol) |
| --- | --- | --- |
| 1 | C5-C6-C7-C8 176°; C7-C8-O9-C10 177°; C8-O9-C10-Br11 -75° | 0.00 |
| 2 | C5-C6-C7-C8 0°; C7-C8-O9-C10 -171°; C8-O9-C10-Br11 75° | 0.01 |
| 3 | C5-C6-C7-C8 5°; C7-C8-O9-C10 178°; C8-O9-C10-Br11 74° | 0.02 |

CO[C@@H](Cc1n[nH]c(NN)n1)c1cnncn1:

| conformer | shape | ΔE (kcal/mol) |
| --- | --- | --- |
| 1 | C1-O2-C3-C4 62°; O2-C3-C4-C5 55°; C3-C4-C5-N6 -104°; N7-C8-N9-N10 24°; C8-N9-N10-H26 -145° | 0.00 |
| 2 | C1-O2-C3-C4 161°; O2-C3-C4-C5 65°; C3-C4-C5-N6 -110°; N7-C8-N9-N10 23°; C8-N9-N10-H26 -146° | 0.99 |
| 3 | C1-O2-C3-C4 63°; O2-C3-C4-C5 52°; C3-C4-C5-N6 81°; N7-C8-N9-N10 22°; C8-N9-N10-H26 -145° | 1.08 |
| 4 | C1-O2-C3-C4 160°; O2-C3-C4-C5 -62°; C3-C4-C5-N6 131°; N7-C8-N9-N10 -24°; C8-N9-N10-H26 -94° | 1.27 |
| 5 | C1-O2-C3-C4 168°; O2-C3-C4-C5 171°; C3-C4-C5-N6 99°; N7-C8-N9-N10 173°; C8-N9-N10-H26 87° | 2.06 |